## Calculated heats of reaction (gas phase, 298.15 K, machine-learned potential, ±3 kJ/mol)

{"reaction": "COCC(C)CF + methane, C -> ethane, CC + COCCCF", "type": "exchange of groups with methane", "heat_of_reaction_kj_per_mol": 17, "delta_g_kj_per_mol": 13, "log10_k": -2.3}
{"reaction": "COCC(C)CF + methane, C -> CCCF + CCOC", "type": "exchange of groups with methane", "heat_of_reaction_kj_per_mol": 17, "delta_g_kj_per_mol": 9, "log10_k": -1.5}
{"reaction": "COCC(C)CF + chlorine, ClCl -> COCC(C)C(F)Cl + hydrogen chloride, Cl", "type": "chlorination of a saturated carbon", "heat_of_reaction_kj_per_mol": -134, "delta_g_kj_per_mol": -130, "log10_k": 22.8}
{"reaction": "COCC(C)CF + chlorine, ClCl -> COC(Cl)C(C)CF + hydrogen chloride, Cl", "type": "chlorination of a saturated carbon", "heat_of_reaction_kj_per_mol": -145, "delta_g_kj_per_mol": -141, "log10_k": 24.7}
{"reaction": "COCC(C)CN(C)C + chlorine, ClCl -> COCC(C)C(Cl)N(C)C + hydrogen chloride, Cl", "type": "chlorination of a saturated carbon", "heat_of_reaction_kj_per_mol": -153, "delta_g_kj_per_mol": -149, "log10_k": 26.2}
{"reaction": "COCC(C)CN(C)C + methane, C -> trimethylamine, CN(C)C + COCC(C)C", "type": "exchange of groups with methane", "heat_of_reaction_kj_per_mol": 15, "delta_g_kj_per_mol": 8, "log10_k": -1.5}
{"reaction": "COCC(C)CN(C)C + chlorine, ClCl -> COC(Cl)C(C)CN(C)C + hydrogen chloride, Cl", "type": "chlorination of a saturated carbon", "heat_of_reaction_kj_per_mol": -150, "delta_g_kj_per_mol": -146, "log10_k": 25.5}
{"reaction": "COCC(C)CNC(C)=O + methane, C -> N-methylacetamide, CNC(C)=O + COCC(C)C", "type": "exchange of groups with methane", "heat_of_reaction_kj_per_mol": 25, "delta_g_kj_per_mol": 12, "log10_k": -2.1}
{"reaction": "COCC(C)CNC(C)=O + chlorine, ClCl -> COCC(C)C(Cl)NC(C)=O + hydrogen chloride, Cl", "type": "chlorination of a saturated carbon", "heat_of_reaction_kj_per_mol": -136, "delta_g_kj_per_mol": -132, "log10_k": 23.2}
{"reaction": "COCC(C)CNC(C)=O + water, O -> acetic acid, CC(=O)O + COCC(C)CN", "type": "hydrolysis of the C(=O)-N bond", "heat_of_reaction_kj_per_mol": 31, "delta_g_kj_per_mol": 26, "log10_k": -4.5}
{"reaction": "COCC(C)CNC(C)=O + chlorine, ClCl -> CC(=O)NCC(C)COCCl + hydrogen chloride, Cl", "type": "chlorination of a saturated carbon", "heat_of_reaction_kj_per_mol": -131, "delta_g_kj_per_mol": -127, "log10_k": 22.3}